Electron affinities of radicals, computed (gas phase, 298.15 K, ±0.02 eV):

| radical | anion | electron affinity (eV) |
| --- | --- | --- |
| N#C[C](C#N)CCF | N#C[C-](C#N)CCF | 2.953 |